Conformers of CC[C@@H]1O[C@]2(O)NCCC[C@@]2(C(=O)Nc2nn[nH]n2)[C@@H]1C(=O)OC (calculated, gas phase, atoms numbered as in the SMILES, hydrogens last, machine-learned potential, ±0.4 kJ/mol)

| conformer | shape | relative energy (kJ/mol) |
| --- | --- | --- |
| 1 | C1-C2-C3-O4 -56°; O4-C5-O6-H31 -74°; C10-C11-C12-O13 -110°; C11-C12-N14-C15 179°; C12-N14-C15-N16 -168°; O4 on C5 equatorial; O6 on C5 axial; C12 on C11 axial; C20 on C11 equatorial; hydrogen bond N7-H···O13 2.06 Å; hydrogen bond N14-H···O22 1.83 Å | 0.0 |
| 2 | C1-C2-C3-O4 -56°; O4-C5-O6-H31 -74°; C10-C11-C12-O13 -108°; C11-C12-N14-C15 -178°; C12-N14-C15-N16 -12°; O4 on C5 equatorial; O6 on C5 axial; C12 on C11 axial; C20 on C11 equatorial; hydrogen bond N7-H···O13 2.05 Å; hydrogen bond N14-H···O22 1.85 Å | 7.6 |
| 3 | C1-C2-C3-O4 -55°; O4-C5-O6-H31 -35°; C10-C11-C12-O13 79°; C11-C12-N14-C15 -180°; C12-N14-C15-N16 -18°; O4 on C5 equatorial; O6 on C5 axial; C12 on C11 axial; C20 on C11 equatorial; hydrogen bond N14-H···N7 1.88 Å | 8.0 |
| 4 | C1-C2-C3-O4 -61°; O4-C5-O6-H31 -73°; C10-C11-C12-O13 36°; C11-C12-N14-C15 -171°; C12-N14-C15-N16 -52°; O4 on C5 equatorial; O6 on C5 axial; C12 on C11 axial; C20 on C11 equatorial; hydrogen bond N14-H···O4 1.92 Å | 8.4 |
| 5 | C1-C2-C3-O4 -166°; O4-C5-O6-H31 -54°; C10-C11-C12-O13 35°; C11-C12-N14-C15 -169°; C12-N14-C15-N16 176°; O4 on C5 equatorial; O6 on C5 axial; C12 on C11 axial; C20 on C11 equatorial; hydrogen bond N14-H···O4 1.98 Å | 8.5 |